# Deprotonation enthalpies of C#Cc1cnc(C(C)=O)cn1 (computed, gas phase, 298.15 K, from a machine-learned potential, ±0.5 kcal/mol)

| ion formed | atom | deprotonation enthalpy (kcal/mol) |
| --- | --- | --- |
| C#Cc1cnc(C([CH2-])=O)cn1 | C | 354.0 |
| [C-]#Cc1cnc(C(C)=O)cn1 | C | 356.6 |